A distorted molecule: computed positions (Å), displacements from the relaxed shape (Å), forces (kcal/mol/Å, ±0.2) and work on the way back, half of force times distance (kcal/mol); atoms in the order of the SMILES, hydrogens last

# NC[C@@H](Cl)CF

N1: at (0.393, -1.345, 0.811); moved by (-0.005, 0.024, -0.037); force (-5.3, -32.1, 55.3); work (1.4)
C2: at (0.597, 0.072, 0.861); moved by (0.014, -0.002, 0.004); force (-13.0, 13.4, -22.6); work (0.1)
C3: at (0.231, 0.666, -0.515); moved by (0.000, -0.008, -0.024); force (12.9, 13.0, 23.1); work (0.3)
Cl4: at (1.328, 0.006, -1.766); moved by (0.012, -0.011, -0.005); force (-1.8, 1.2, -0.4); work (0.0)
C5: at (-1.186, 0.370, -0.929); moved by (0.001, -0.014, -0.001); force (6.1, 30.9, 7.2); work (0.2)
F6: at (-2.039, 1.019, -0.034); moved by (0.005, 0.011, -0.003); force (3.1, -5.0, -1.2); work (0.0)
H7: at (1.106, -1.825, 0.294); moved by (-0.025, -0.012, -0.018); force (8.0, 0.5, -7.4); work (0.0)
H8: at (0.470, -1.721, 1.796); moved by (0.024, 0.014, 0.008); force (-5.4, 10.6, -37.5); work (0.1)
H9: at (1.607, 0.381, 1.111); moved by (0.014, -0.017, -0.013); force (4.2, 3.9, 3.2); work (0.0)
H10: at (-0.122, 0.498, 1.571); moved by (-0.012, -0.008, -0.010); force (6.5, -0.6, -1.6); work (0.0)
H11: at (0.406, 1.754, -0.460); moved by (0.005, 0.006, 0.016); force (-2.7, -10.1, -6.5); work (0.1)
H12: at (-1.366, -0.668, -0.897); moved by (0.016, 0.017, 0.007); force (-7.9, -26.3, 0.6); work (0.3)
H13: at (-1.362, 0.797, -1.897); moved by (0.015, 0.005, 0.022); force (-4.6, 0.5, -12.3); work (0.2)

Sum of the work: 2.9 kcal/mol. Energy above the relaxed shape: 3.0 kcal/mol